Isomers (computed, gas phase, 298.15 K, ±0.008 eV):

C7H11ClO

{"isomer": "CC/C=C\\[C@H](C=O)CCl", "relative_enthalpy_ev": 0.044}
{"isomer": "CC/C=C/[C@H](C=O)CCl", "relative_enthalpy_ev": 0.000}

C6H7NO2

{"isomer": "C#C/C(CC(=O)O)=N/C", "relative_enthalpy_ev": 0.246}
{"isomer": "C#C/C(CC(=O)O)=N\\C", "relative_enthalpy_ev": 0.000}